Calculated forces (±0.9 kJ/mol/Å), one bond to hydrogen stretched or pressed. Atoms in the order of the SMILES, hydrogens last

molecule,bond,relaxed length (Å),length (Å),"force on H, away from its neighbour (kJ/mol/Å)",energy above the relaxed shape (kJ/mol)
CC#Cc1cccnc1-c1ccc(C)cc1,C12–H24,1.083,1.191,-266.2,16.0
COP(=O)(OC)O[C@@H]1CCC[C@H]1C(F)(F)F,C11–H28,1.089,1.306,-377.8,50.7